## Proton affinities (computed, gas phase, 298.15 K, from a machine-learned potential, ±0.02 eV)

### N#CCOCCCl

ion formed     atom  proton affinity (eV)
[NH+]#CCOCCCl  N     8.145
N#CC[OH+]CCCl  O     7.763

### NC(=O)C1CCCC(S)C1

ion formed              atom  proton affinity (eV)
NC(=[OH+])C1CCCC(S)C1   O     9.458
NC(=O)C1CCCC([SH2+])C1  S     8.464

### Nc1ccc(Br)cn1

ion formed          atom  proton affinity (eV)
Nc1ccc(Br)c[nH+]1   N     9.600
[NH3+]c1ccc(Br)cn1  N     8.878

### OCCc1cc(-c2ccco2)on1

ion formed                atom  proton affinity (eV)
OCCc1cc(-c2ccco2)o[nH+]1  N     9.575